Proton affinity by substituent (computed, isolated molecules, 298.15 K, machine-learned potential, ±2 kJ/mol)

substituent,molecule,product,proton affinity (kJ/mol)
nitro,C#CCC(=O)c1cccc([N+](=O)[O-])c1,C#CCC(=[OH+])c1cccc([N+](=O)[O-])c1,834
chloro,C#CCC(=O)c1cccc(Cl)c1,C#CCC(=[OH+])c1cccc(Cl)c1,856
acetyl,C#CCC(=O)c1cccc(C(C)=O)c1,C#CCC(=[OH+])c1cccc(C(C)=O)c1,857
carboxy,C#CCC(=O)c1cccc(C(=O)O)c1,C#CCC(=[OH+])c1cccc(C(=O)O)c1,861
mercapto,C#CCC(=O)c1cccc(S)c1,C#CCC(=[OH+])c1cccc(S)c1,867
hydroxy,C#CCC(=O)c1cccc(O)c1,C#CCC(=[OH+])c1cccc(O)c1,871
H,C#CCC(=O)c1ccccc1,C#CCC(=[OH+])c1ccccc1,872
vinyl,C#CCC(=O)c1cccc(C=C)c1,C#CCC(=[OH+])c1cccc(C=C)c1,875
methylthio,C#CCC(=O)c1cccc(SC)c1,C#CCC(=[OH+])c1cccc(SC)c1,876
acetoxy,C#CCC(=O)c1cccc(OC(C)=O)c1,C#CCC(=[OH+])c1cccc(OC(C)=O)c1,876
isopropyl,C#CCC(=O)c1cccc(C(C)C)c1,C#CCC(=[OH+])c1cccc(C(C)C)c1,882
hydroxymethyl,C#CCC(=O)c1cccc(CO)c1,C#CCC(=[OH+])c1cccc(CO)c1,886